Enthalpies of isomers of C19H33N3S2, computed (isolated molecules, 298.15 K, ±0.015 eV):

isomer: enthalpy above the lowest of these (eV)
CCCS[C@H](c1c[nH]nc1N(C)[C@H]1CCC[C@@H]2CCS[C@H]21)C(C)C: 0.240
CCCS[C@H](c1c[nH]nc1N(C)[C@H]1CCC[C@H]2CCS[C@H]21)C(C)C: 0.094
CCCS[C@H](c1c[nH]nc1N(C)[C@H]1CCC[C@@H]2CCS[C@@H]21)C(C)C: 0.080
CCCS[C@H](c1c[nH]nc1N(C)[C@H]1CCC[C@H]2CCS[C@@H]21)C(C)C: 0.000